**Bonds broken and formed (computed, isolated molecules, 298.15 K, bond dissociation enthalpies in kJ/mol, ±2 kJ/mol)**

CC(C)(C)N1CCNCC1 + [H][H] (hydrogen) -> CC(C)C (isobutane) + C1CNCCN1
Broken: C-N in CC(C)(C)N1CCNCC1 314, H-H in [H][H] (hydrogen) 435
Formed: C-H in CC(C)C (isobutane) 405, N-H in C1CNCCN1 395
ΔH = 749 - 800 = -51 kJ/mol